Computed conformers of O=C(N[C@@H]1CCc2ccccc2C1)[C@H]1Cc2nncnc2O1 (isolated molecules, atoms numbered as in the SMILES, hydrogens last, from a machine-learned potential, ±0.4 kJ/mol)

conformer: shape, ΔE (kJ/mol)
1: O1-C2-N3-C4 -1°; C2-N3-C4-C5 -76°; O1-C2-C14-C15 56°, 0.00
2: O1-C2-N3-C4 4°; C2-N3-C4-C5 -149°; O1-C2-C14-C15 58°, 0.76
3: O1-C2-N3-C4 3°; C2-N3-C4-C5 -154°; O1-C2-C14-C15 58°, 1.00
4: O1-C2-N3-C4 1°; C2-N3-C4-C5 -131°; O1-C2-C14-C15 57°, 1.80
5: O1-C2-N3-C4 2°; C2-N3-C4-C5 60°; O1-C2-C14-C15 57°, 6.90